**Bond dissociation enthalpy by substituent (calculated, gas phase, 298.15 K, from a machine-learned potential, ±0.5 kcal/mol)**

substituent: molecule | product | bond dissociation enthalpy (kcal/mol)
dimethylamino: CC(C)c1cccnc1N(C)C | CC(C)c1c[c]cnc1N(C)C + [H] | 113.6
mercapto: CC(C)c1cccnc1S | CC(C)c1c[c]cnc1S + [H] | 113.7
chloromethyl: CC(C)c1cccnc1CCl | CC(C)c1c[c]cnc1CCl + [H] | 113.2
phosphonooxy: CC(C)c1cccnc1OP(=O)(O)O | CC(C)c1c[c]cnc1OP(=O)(O)O + [H] | 114.9
vinyl: C=Cc1ncccc1C(C)C | C=Cc1nc[c]cc1C(C)C + [H] | 113.2
carbamoyl: CC(C)c1cccnc1C(N)=O | CC(C)c1c[c]cnc1C(N)=O + [H] | 113.2
phenoxy: CC(C)c1cccnc1Oc1ccccc1 | CC(C)c1c[c]cnc1Oc1ccccc1 + [H] | 114.2
methyl: Cc1ncccc1C(C)C | Cc1nc[c]cc1C(C)C + [H] | 113.0
4-aminophenyl: CC(C)c1cccnc1-c1ccc(N)cc1 | CC(C)c1c[c]cnc1-c1ccc(N)cc1 + [H] | 112.9
ethyl: CCc1ncccc1C(C)C | CCc1nc[c]cc1C(C)C + [H] | 113.0
aminomethyl: CC(C)c1cccnc1CN | CC(C)c1c[c]cnc1CN + [H] | 112.9
acetoxy: CC(=O)Oc1ncccc1C(C)C | CC(=O)Oc1nc[c]cc1C(C)C + [H] | 113.9
nitroamino: CC(C)c1cccnc1N[N+](=O)[O-] | CC(C)c1c[c]cnc1N[N+](=O)[O-] + [H] | 113.8
methoxy: COc1ncccc1C(C)C | COc1nc[c]cc1C(C)C + [H] | 114.2
H: 3-isopropylpyridine (CC(C)c1cccnc1) | CC(C)c1c[c]cnc1 + [H] | 112.8
trifluoromethyl: CC(C)c1cccnc1C(F)(F)F | CC(C)c1c[c]cnc1C(F)(F)F + [H] | 113.4
dimethoxyphosphoryl: COP(=O)(OC)c1ncccc1C(C)C | COP(=O)(OC)c1nc[c]cc1C(C)C + [H] | 112.8
2-hydroxyethyl: CC(C)c1cccnc1CCO | CC(C)c1c[c]cnc1CCO + [H] | 113.4
methylsulfonyloxy: CC(C)c1cccnc1OS(C)(=O)=O | CC(C)c1c[c]cnc1OS(C)(=O)=O + [H] | 114.2
hydroxy: CC(C)c1cccnc1O | CC(C)c1c[c]cnc1O + [H] | 114.5